## Vibrations (computed, isolated molecules, harmonic)

### O=C([C@@H]1CCCCO1)C(F)(F)F, C7H9F3O2

Harmonic vibrations (cm^-1): 38, 57, 102, 123, 223, 237, 263, 287, 322, 368, 443, 452, 463, 526, 544, 598, 668, 746, 820, 843, 862, 892, 929, 954, 1003, 1073, 1085, 1096, 1147, 1159, 1209, 1216, 1234, 1250, 1290, 1295, 1319, 1346, 1373, 1375, 1390, 1410, 1419, 1481, 1488, 1499, 1511, 1815, 2942, 2990, 3026, 3044, 3056, 3091, 3097, 3113, 3121
Zero-point energy: 101.1 kcal/mol
Entropy at 298.15 K (vibrations below 60 cm^-1 counted as 60): 431.6 J/(mol K)
Rotational constants (GHz): 1.896, 0.602, 0.513

### CS[C@@]1(C(=O)OC2CCCC2)CC[C@@H](Cc2ccnnc2)C1, C17H24N2O2S

Harmonic vibrations (cm^-1): 18, 21, 24, 35, 41, 53, 76, 78, 82, 101, 154, 163, 175, 202, 212, 223, 263, 273, 297, 321, 337, 369, 378, 384, 409, 444, 494, 509, 582, 596, 606, 658, 680, 727, 738, 760, 770, 772, 789, 801, 846, 856, 863, 876, 881, 898, 907, 913, 924, 953, 954, 972, 980, 984, 985, 994, 1003, 1011, 1019, 1046, 1060, 1065, 1072, 1074, 1109, 1111, 1127, 1153, 1181, 1188, 1198, 1204, 1229, 1232, 1248, 1254, 1264, 1274, 1293, 1297, 1308, 1314, 1316, 1319, 1336, 1345, 1351, 1356, 1358, 1362, 1370, 1385, 1396, 1405, 1472, 1483, 1483, 1487, 1488, 1490, 1496, 1498, 1500, 1510, 1520, 1598, 1636, 1762, 3034, 3040, 3041, 3044, 3046, 3052, 3057, 3059, 3060, 3072, 3087, 3102, 3104, 3111, 3114, 3118, 3121, 3128, 3129, 3141, 3146, 3166, 3181, 3197
Zero-point energy: 245.6 kcal/mol
Entropy at 298.15 K (vibrations below 60 cm^-1 counted as 60): 647.3 J/(mol K)
Rotational constants (GHz): 0.624, 0.112, 0.106

### CS[C@@]1(C(=O)OC2CCCC2)CC[C@H](Cc2ccnnc2)C1, C17H24N2O2S

Harmonic vibrations (cm^-1): 16, 22, 32, 45, 53, 64, 72, 86, 117, 122, 131, 156, 174, 210, 214, 242, 268, 278, 309, 336, 342, 357, 381, 405, 422, 450, 493, 514, 563, 594, 608, 648, 674, 680, 730, 746, 772, 816, 823, 827, 843, 854, 866, 878, 886, 897, 903, 919, 924, 953, 957, 966, 979, 985, 993, 1003, 1008, 1010, 1013, 1027, 1049, 1055, 1068, 1073, 1108, 1120, 1126, 1168, 1176, 1191, 1195, 1203, 1221, 1230, 1245, 1253, 1258, 1263, 1299, 1308, 1310, 1313, 1319, 1321, 1342, 1348, 1352, 1354, 1357, 1360, 1363, 1384, 1400, 1410, 1470, 1482, 1484, 1485, 1486, 1492, 1495, 1496, 1499, 1510, 1516, 1598, 1636, 1760, 3030, 3038, 3045, 3049, 3049, 3051, 3052, 3054, 3068, 3073, 3099, 3105, 3106, 3111, 3113, 3118, 3128, 3130, 3139, 3144, 3157, 3165, 3181, 3196
Zero-point energy: 245.9 kcal/mol
Entropy at 298.15 K (vibrations below 60 cm^-1 counted as 60): 641.0 J/(mol K)
Rotational constants (GHz): 0.480, 0.139, 0.128